**Tautomers (calculated, isolated molecules, 298.15 K, ±0.5 kcal/mol)**

tautomer A: tautomer B, ΔH (A to B) (kcal/mol), ΔG (A to B) (kcal/mol)
CC(C)(C)c1ccc2[nH]c(F)nc2c1: CC(C)(C)c1ccc2nc(F)[nH]c2c1, -0.1, -0.1
C=CCC[SiH2]C(=N)O: C=CCC[SiH2]C(N)=O, -10.0, -10.5
CC(C)N1CCC(CO)C=C1O: CC(C)N1CCC(CO)CC1=O, -23.1, -22.6
C=C(O)CSSCC1CCC1: CC(=O)CSSCC1CCC1, -10.5, -11.0
CC(O)=CSSCC1CCC1: CC(=O)CSSCC1CCC1, -7.1, -7.2
COC(O)=CC=CC=O: COC(=O)C=CCC=O, -18.6, -18.3
COC(=O)CC=CC=O: COC(=O)C=CCC=O, 1.8, 2.1
COC(=O)C=CC=CO: COC(=O)C=CCC=O, -2.0, -2.2
CN(C=C=[N+]([O-])O)CC(=O)O: CN(C=C[N+](=O)[O-])CC(=O)O, -41.8, -41.0
CN(C=C=[N+]([O-])O)C=C(O)O: CN(C=C[N+](=O)[O-])CC(=O)O, -56.7, -56.9
CN(C=C[N+](=O)[O-])C=C(O)O: CN(C=C[N+](=O)[O-])CC(=O)O, -22.5, -22.4
COCOC(O)=NCCO: COCOC(=O)NCCO, -18.3, -18.1
O=C(O)C1C=CN=CC1=S: O=C(O)c1ccncc1S, -31.6, -31.0
CC(=O)OC1C=C(O)N(N)CC1: CC(=O)OC1CCN(N)C(=O)C1, -21.3, -22.0
C=C(O)OC1C=C(O)N(N)CC1: CC(=O)OC1CCN(N)C(=O)C1, -45.8, -47.4
C=C(O)OC1CCN(N)C(=O)C1: CC(=O)OC1CCN(N)C(=O)C1, -26.9, -27.3
N#CC1CC(c2ccccc2)=C(O)O1: N#CC1CC(c2ccccc2)C(=O)O1, -18.2, -18.1